Conformers (computed, gas phase, atoms numbered as in the SMILES, hydrogens last, ±0.1 kcal/mol)

NC[C@H](N=O)c1ccc(F)cc1:

conformer: shape, ΔE (kcal/mol)
1: H13-N1-C2-C3 62°; N1-C2-C3-N4 -66°; C2-C3-N4-O5 100°; C2-C3-C6-C7 66°, 0.00
2: H13-N1-C2-C3 -58°; N1-C2-C3-N4 178°; C2-C3-N4-O5 101°; C2-C3-C6-C7 -115°, 0.37
3: H13-N1-C2-C3 -163°; N1-C2-C3-N4 -65°; C2-C3-N4-O5 -12°; C2-C3-C6-C7 -115°, 0.56
4: H13-N1-C2-C3 -64°; N1-C2-C3-N4 69°; C2-C3-N4-O5 5°; C2-C3-C6-C7 -91°, 1.42
5: H13-N1-C2-C3 174°; N1-C2-C3-N4 55°; C2-C3-N4-O5 123°; C2-C3-C6-C7 -126°, 2.02

O=C(O)[C@H](CC(F)F)C(F)(F)F:

1: O1-C2-O3-H13 2°; O1-C2-C4-C5 21°; C2-C4-C5-C6 63°; C4-C5-C6-F7 55°; C2-C4-C9-F10 -178°, 0.00
2: O1-C2-O3-H13 0°; O1-C2-C4-C5 41°; C2-C4-C5-C6 79°; C4-C5-C6-F7 -53°; C2-C4-C9-F10 -52°, 0.10
3: O1-C2-O3-H13 0°; O1-C2-C4-C5 -135°; C2-C4-C5-C6 72°; C4-C5-C6-F7 -57°; C2-C4-C9-F10 72°, 1.17
4: O1-C2-O3-H13 2°; O1-C2-C4-C5 38°; C2-C4-C5-C6 173°; C4-C5-C6-F7 -56°; C2-C4-C9-F10 71°, 1.35
5: O1-C2-O3-H13 -3°; O1-C2-C4-C5 124°; C2-C4-C5-C6 -63°; C4-C5-C6-F7 175°; C2-C4-C9-F10 -179°, 2.12

C=CCOP(OC)OC:

1: C1-C2-C3-O4 0°; C2-C3-O4-P5 -148°; C3-O4-P5-O6 168°; O4-P5-O6-C7 -73°; O4-P5-O8-C9 -52°, 0.00
2: C1-C2-C3-O4 -3°; C2-C3-O4-P5 160°; C3-O4-P5-O6 179°; O4-P5-O6-C7 -46°; O4-P5-O8-C9 -174°, 0.18
3: C1-C2-C3-O4 126°; C2-C3-O4-P5 159°; C3-O4-P5-O6 -172°; O4-P5-O6-C7 73°; O4-P5-O8-C9 52°, 0.44
4: C1-C2-C3-O4 -125°; C2-C3-O4-P5 93°; C3-O4-P5-O6 -93°; O4-P5-O6-C7 -51°; O4-P5-O8-C9 -72°, 0.47

CN(/C=C/c1ccc(N)cc1)CC(=O)O:

1: C1-N2-C3-C4 -6°; C3-C4-C5-C6 -155°; C7-C8-N9-H23 28°; C1-N2-C12-C13 -68°; N2-C12-C13-O14 1°, 0.00
2: C1-N2-C3-C4 152°; C3-C4-C5-C6 -23°; C7-C8-N9-H23 29°; C1-N2-C12-C13 -75°; N2-C12-C13-O14 17°, 0.06
3: C1-N2-C3-C4 -8°; C3-C4-C5-C6 19°; C7-C8-N9-H23 26°; C1-N2-C12-C13 79°; N2-C12-C13-O14 -160°, 0.45
4: C1-N2-C3-C4 -6°; C3-C4-C5-C6 21°; C7-C8-N9-H23 155°; C1-N2-C12-C13 -65°; N2-C12-C13-O14 94°, 1.00